Geometry, calculated (isolated molecules, Å, at the energy minimum)

27
C10H15NS
H 1.68 -2.38 -0.16
H 1.67 -1.58 -1.73
H -1.25 -2.19 -2.40
H -2.42 3.57 0.78
C -1.35 3.56 0.88
C 1.07 -2.16 -1.04
H 0.73 -0.65 1.97
H 0.45 2.46 0.83
N -0.20 5.80 1.46
C -1.01 -2.26 0.34
H 0.82 -3.11 -1.52
H -1.94 -1.77 0.62
C -0.71 4.79 1.20
C -0.62 2.44 0.72
H -0.51 -0.61 -2.66
C 2.30 0.47 1.13
H 2.93 0.41 2.00
H -2.00 -0.74 -1.72
H 0.67 0.52 -0.88
C 0.19 -0.05 -0.08
C -0.22 -1.42 -0.67
C 1.10 -0.11 1.10
H -1.26 -3.22 -0.11
H -0.43 -2.46 1.24
H 2.68 1.01 0.27
C -1.05 -1.22 -1.93
S -1.32 0.89 0.38
SMILES: C=C[C@H](S/C=C/C#N)C(C)(C)C